# Deprotonation enthalpies, calculated (gas phase, 298.15 K, ±0.5 kcal/mol)

## COC(C)(C)CO

ion formed: atom, deprotonation enthalpy (kcal/mol)
- COC(C)(C)C[O-]: O, 372.9

## COC(C)(C)COC(C)=O

- [CH2-]C(=O)OCC(C)(C)OC: C, 367.8